Calculated positions (Å), relaxed positions (Å), forces (eV/Å, ±0.009) and work on the way back, half of force times distance (eV), distorted molecules. Atoms in the order of the SMILES, hydrogens last

**NCOC(=O)/C=C/Br**

{"atoms": ["N", "C", "O", "C", "O", "C", "C", "Br", "H", "H", "H", "H", "H", "H"],
 "positions": [[1.223, 0.862, -2.575], [0.508, 1.132, -1.364], [0.36, -0.093, -0.596], [-0.344, 0.089, 0.552], [-0.75, 1.172, 0.945], [-0.475, -1.157, 1.264], [-1.111, -1.177, 2.468], [-1.361, -2.707, 3.466], [2.15, 0.508, -2.426], [0.752, 0.192, -3.161], [1.071, 1.844, -0.811], [-0.431, 1.55, -1.607], [-0.05, -2.043, 0.856], [-1.526, -0.256, 2.893]],
 "relaxed_positions": [[1.234, 0.87, -2.569], [0.526, 1.153, -1.379], [0.335, -0.063, -0.589], [-0.328, 0.115, 0.559], [-0.745, 1.182, 0.94], [-0.474, -1.168, 1.287], [-1.11, -1.17, 2.455], [-1.361, -2.722, 3.468], [2.154, 0.501, -2.383], [0.735, 0.219, -3.158], [1.073, 1.862, -0.764], [-0.458, 1.556, -1.602], [-0.058, -2.061, 0.846], [-1.522, -0.273, 2.89]],
 "forces": [[-0.354, 0.052, -0.056], [1.374, -0.909, -1.105], [-0.709, 0.614, 0.515], [0.352, 1.465, -0.259], [0.264, -0.853, -0.571], [-1.003, -0.709, 2.143], [0.429, 1.022, -1.352], [-0.007, -0.347, 0.211], [0.258, 0.023, 0.293], [-0.219, 0.013, -0.017], [0.33, 0.427, 0.722], [-1.104, 0.164, -0.032], [0.197, -0.463, -0.311], [0.192, -0.5, -0.182]],
 "work": [[-0.002], [0.011], [0.02], [0.021], [-0.002], [0.028], [0.013], [0.003], [0.007], [0.002], [0.021], [0.015], [0.005], [0.005]]}

Sum of the work: 0.146 eV. Energy above the relaxed shape: 0.145 eV

**CS(=O)(=O)[C@H]1CCN([N+](=O)[O-])C1**

{"atoms": ["C", "S", "O", "O", "C", "C", "C", "N", "N", "O", "O", "C", "H", "H", "H", "H", "H", "H", "H", "H", "H", "H"],
 "positions": [[-2.308, -1.942, -0.065], [-1.12, -1.389, 1.131], [-0.046, -2.423, 1.12], [-1.841, -1.123, 2.301], [-0.473, 0.079, 0.482], [0.607, 0.64, 1.355], [1.334, 1.521, 0.461], [1.329, 0.867, -0.765], [1.806, 1.5, -1.932], [2.367, 2.527, -1.734], [1.355, 1.052, -3.032], [0.354, -0.115, -0.936], [-3.084, -1.158, -0.164], [-1.788, -2.038, -1.004], [-2.71, -2.81, 0.266], [-1.243, 0.719, 0.355], [0.201, 1.153, 2.182], [1.278, -0.218, 1.601], [2.415, 1.765, 0.72], [0.845, 2.512, 0.393], [-0.33, 0.037, -1.789], [0.644, -1.085, -1.002]],
 "relaxed_positions": [[-2.307, -1.936, -0.086], [-1.102, -1.44, 1.104], [-0.057, -2.422, 1.119], [-1.779, -1.087, 2.316], [-0.429, 0.064, 0.426], [0.636, 0.634, 1.369], [1.412, 1.575, 0.458], [1.404, 0.833, -0.804], [1.761, 1.511, -1.932], [2.382, 2.551, -1.77], [1.459, 1.005, -3.004], [0.301, -0.127, -0.906], [-3.077, -1.174, -0.155], [-1.822, -2.107, -1.043], [-2.727, -2.865, 0.292], [-1.264, 0.759, 0.328], [0.205, 1.138, 2.228], [1.282, -0.171, 1.716], [2.43, 1.754, 0.786], [0.911, 2.538, 0.334], [-0.314, 0.102, -1.773], [0.695, -1.137, -1.005]],
 "forces": [[0.945, 3.852, -1.145], [2.054, -4.276, -1.93], [-1.781, 2.223, 0.195], [-0.822, 0.823, 2.231], [3.096, -1.869, -2.041], [0.629, -2.245, 0.617], [2.718, 3.857, 0.4], [1.567, -0.772, -3.551], [-3.854, -1.351, -0.222], [1.664, 1.335, -0.231], [1.597, 0.416, 1.938], [-4.49, 1.339, 1.358], [0.361, -0.486, 0.12], [0.031, -0.308, -0.321], [-1.076, -2.687, 1.042], [-2.549, 2.174, -0.479], [-0.115, 0.303, 1.214], [-0.579, 0.663, 0.445], [-1.365, -0.426, 0.192], [0.042, -0.22, -0.121], [0.4, 0.44, 0.32], [1.531, -2.784, -0.031]],
 "work": [[0.024], [0.154], [0.011], [0.006], [0.139], [0.02], [0.21], [0.141], [0.079], [0.033], [0.1], [0.131], [0.006], [0.016], [0.097], [0.077], [0.025], [0.04], [-0.002], [0.002], [0.02], [0.111]]}

Sum of the work: 1.441 eV. Energy above the relaxed shape: 1.428 eV